Isomers (calculated, gas phase, 298.15 K):

C8H15N3O4 (±0.2 kcal/mol):

| isomer | enthalpy above the lowest of these (kcal/mol) |
| --- | --- |
| O=C[C@@H]1CNC[C@@](CO)(NC[N+](=O)[O-])C1 | 0.0 |
| O=C[C@@H]1CNC[C@](CO)(NC[N+](=O)[O-])C1 | 1.5 |

C8H10O2 (±0.2 kcal/mol):

| isomer | enthalpy above the lowest of these (kcal/mol) |
| --- | --- |
| CC#CC[C@@H](C=O)[C@H]1CO1 | 0.0 |
| CC#CC[C@@H](C=O)[C@@H]1CO1 | 0.4 |

C15H30N2SSi (±0.3 kcal/mol):

| isomer | enthalpy above the lowest of these (kcal/mol) |
| --- | --- |
| C[Si](C)(C)N1CCC[C@@H]2CN[C@H](CC3CC3)S[C@@H]2C1 | 5.3 |
| C[Si](C)(C)N1CCC[C@@H]2CN[C@H](CC3CC3)S[C@H]2C1 | 3.5 |
| C[Si](C)(C)N1CCC[C@@H]2CN[C@@H](CC3CC3)S[C@@H]2C1 | 4.0 |
| C[Si](C)(C)N1CCC[C@@H]2CN[C@@H](CC3CC3)S[C@H]2C1 | 0.0 |

C5H4FNOS (±0.4 kcal/mol):

| isomer | enthalpy above the lowest of these (kcal/mol) |
| --- | --- |
| CC(=O)c1csc(F)n1 | 10.9 |
| NC(=O)c1cscc1F | 0.0 |
| F[C@@H]1CSc2nocc21 | 48.5 |
| CC(=O)c1nc(F)cs1 | 9.1 |
| NC(=O)c1ccc(F)s1 | 4.3 |

C14H21NO2S2 (±0.8 kcal/mol):

| isomer | enthalpy above the lowest of these (kcal/mol) |
| --- | --- |
| CCc1ccc(/C(C)=C\SC)c(CN)c1S(C)(=O)=O | 15.9 |
| Oc1ncc(CO[C@@H]2CCS[C@H]3CCCCC[C@@H]32)s1 | 0.0 |
| CS(=O)(=O)c1ccccc1SC[C@@H]1CCCNCC1 | 11.5 |

C11H11FO3S (±0.3 kcal/mol):

| isomer | enthalpy above the lowest of these (kcal/mol) |
| --- | --- |
| CS(=O)(=O)/C=C/[C@@H](C=O)c1ccc(F)cc1 | 0.0 |
| CS(=O)(=O)/C=C\[C@@H](C=O)c1ccc(F)cc1 | 0.1 |

C8H18ClNSi (±0.2 kcal/mol):

| isomer | enthalpy above the lowest of these (kcal/mol) |
| --- | --- |
| CN(/C=C/CCl)C[Si](C)(C)C | 0.0 |
| CN(/C=C\CCl)C[Si](C)(C)C | 4.1 |

C13H17NOS (±0.3 kcal/mol):

| isomer | enthalpy above the lowest of these (kcal/mol) |
| --- | --- |
| C=C[C@@H](S/C=C\COC)c1ccc(N)cc1 | 0.0 |
| C=C[C@@H](S/C=C/COC)c1ccc(N)cc1 | 0.6 |